Relaxed molecules, computed positions (Å). Atoms in the order of the SMILES, hydrogens last

C[Si](C)(C)C(=C=O)CN

Positions:
C1 -1.980 -0.535 0.361
Si2 -0.541 0.282 -0.498
C3 -0.340 2.027 0.124
C4 -0.815 0.250 -2.344
C5 1.061 -0.613 -0.139
C6 1.528 -1.409 -1.069
O7 1.908 -2.098 -1.929
C8 1.808 -0.421 1.163
N9 0.908 -0.683 2.287
H10 -2.101 -1.568 0.032
H11 -2.909 -0.002 0.145
H12 -1.824 -0.532 1.439
H13 -0.145 2.028 1.198
H14 0.485 2.536 -0.376
H15 -1.248 2.606 -0.050
H16 -0.841 -0.773 -2.726
H17 -1.768 0.717 -2.595
H18 -0.027 0.784 -2.876
H19 2.713 -1.037 1.170
H20 2.127 0.620 1.244
H21 0.617 -1.652 2.274
H22 1.387 -0.526 3.165

Bonds of each atom but hydrogen, with their lengths:
C1: Si2 1.864, H10 1.091, H11 1.093, H12 1.089
Si2: C1 1.864, C3 1.863, C4 1.866, C5 1.870
C3: Si2 1.863, H13 1.092, H14 1.091, H15 1.091
C4: Si2 1.866, H16 1.092, H17 1.091, H18 1.090
C5: Si2 1.870, C6 1.310, C8 1.513
C6: C5 1.310, O7 1.166
O7: C6 1.166
C8: C5 1.513, N9 1.464, H19 1.095, H20 1.092
N9: C8 1.464, H21 1.012, H22 1.012

Double bonds: C5=C6, C6=O7

O=C(O)[C@H]1C=C[C@H]([N+](=O)[O-])C=C1

Positions:
O1 0.945 1.692 2.550
C2 1.497 0.999 1.741
O3 2.682 0.400 1.971
C4 0.993 0.706 0.337
C5 0.992 -0.767 0.055
C6 -0.080 -1.424 -0.381
C7 -1.393 -0.755 -0.631
N8 -1.768 -1.030 -2.085
O9 -2.096 -2.177 -2.342
O10 -1.695 -0.115 -2.884
C11 -1.396 0.708 -0.358
C12 -0.332 1.358 0.106
H13 2.941 0.643 2.868
H14 1.738 1.170 -0.323
H15 1.918 -1.299 0.225
H16 -0.036 -2.487 -0.576
H17 -2.185 -1.267 -0.084
H18 -2.324 1.235 -0.526
H19 -0.403 2.411 0.337

Bonds of each atom but hydrogen, with their lengths:
O1: C2 1.200
C2: O1 1.200, O3 1.348, C4 1.520
O3: C2 1.348, H13 0.965
C4: C2 1.520, C5 1.500, C12 1.495, H14 1.098
C5: C4 1.500, C6 1.331, H15 1.081
C6: C5 1.331, C7 1.495, H16 1.082
C7: C6 1.495, N8 1.527, C11 1.488, H17 1.090
N8: C7 1.527, O9 1.220, O10 1.217
O9: N8 1.220
O10: N8 1.217
C11: C7 1.488, C12 1.330, H18 1.080
C12: C4 1.495, C11 1.330, H19 1.080

Double bonds: O1=C2, C5=C6, N8=O9, C11=C12

NC[C@@H]1C=C1c1ccco1

Positions:
N1 0.508 -2.133 -1.472
C2 0.735 -2.344 -0.041
C3 1.340 -1.105 0.571
C4 0.935 -0.630 1.939
C5 0.463 0.057 0.939
C6 -0.291 1.124 0.382
C7 -0.462 1.528 -0.910
C8 -1.322 2.666 -0.865
C9 -1.607 2.865 0.447
O10 -0.991 1.940 1.224
H11 -0.238 -1.461 -1.598
H12 0.202 -2.990 -1.913
H13 -0.176 -2.596 0.515
H14 1.428 -3.179 0.067
H15 2.343 -0.883 0.212
H16 1.024 -0.773 2.999
H17 -0.010 1.069 -1.772
H18 -1.678 3.255 -1.690
H19 -2.206 3.589 0.967

Bonds of each atom but hydrogen, with their lengths:
N1: C2 1.464, H11 1.012, H12 1.011
C2: N1 1.464, C3 1.509, H13 1.097, H14 1.090
C3: C2 1.509, C4 1.504, C5 1.502, H15 1.088
C4: C3 1.504, C5 1.302, H16 1.073
C5: C3 1.502, C4 1.302, C6 1.420
C6: C5 1.420, C7 1.364, O10 1.366
C7: C6 1.364, C8 1.427, H17 1.076
C8: C7 1.427, C9 1.357, H18 1.074
C9: C8 1.357, O10 1.356, H19 1.074
O10: C6 1.366, C9 1.356

Double bond: C4=C5
Aromatic bonds: C6:C7, C6:O10, C7:C8, C8:C9, C9:O10

C=C(/C=C/c1ccc(C#N)cc1)CCO

Positions:
C1 -2.290 -2.836 0.132
C2 -1.064 -2.285 0.097
C3 -0.924 -0.845 0.287
C4 0.238 -0.168 0.286
C5 0.393 1.275 0.474
C6 -0.660 2.116 0.855
C7 -0.463 3.476 1.007
C8 0.802 4.029 0.785
C9 1.005 5.439 0.940
N10 1.168 6.580 1.064
C11 1.863 3.206 0.414
C12 1.654 1.844 0.264
C13 0.148 -3.124 -0.198
C14 0.561 -3.018 -1.665
O15 -0.431 -3.533 -2.532
H16 -2.431 -3.899 0.006
H17 -3.171 -2.229 0.304
H18 -1.854 -0.308 0.435
H19 1.162 -0.708 0.117
H20 -1.642 1.707 1.043
H21 -1.280 4.119 1.302
H22 2.841 3.634 0.244
H23 2.479 1.207 -0.026
H24 -0.076 -4.169 0.016
H25 0.986 -2.831 0.437
H26 1.452 -3.617 -1.840
H27 0.793 -1.980 -1.919
H28 -1.255 -3.080 -2.333

Bonds of each atom but hydrogen, with their lengths:
C1: C2 1.345, H16 1.080, H17 1.084
C2: C1 1.345, C3 1.459, C13 1.503
C3: C2 1.459, C4 1.345, H18 1.084
C4: C3 1.345, C5 1.463, H19 1.083
C5: C4 1.463, C6 1.400, C12 1.399
C6: C5 1.400, C7 1.383, H20 1.080
C7: C6 1.383, C8 1.398, H21 1.081
C8: C7 1.398, C9 1.433, C11 1.393
C9: C8 1.433, N10 1.159
N10: C9 1.159
C11: C8 1.393, C12 1.386, H22 1.081
C12: C5 1.399, C11 1.386, H23 1.082
C13: C2 1.503, C14 1.528, H24 1.090, H25 1.091
C14: C13 1.528, O15 1.415, H26 1.088, H27 1.094
O15: C14 1.415, H28 0.961

Double bonds: C1=C2, C3=C4
Triple bond: C9#N10
Aromatic bonds: C5:C6, C5:C12, C6:C7, C7:C8, C8:C11, C11:C12

C=C[C@@H](Cl)O/C=C/Cc1ccccc1

Positions:
C1 2.939 2.170 3.996
C2 2.493 0.967 3.649
C3 1.707 0.744 2.408
Cl4 2.701 -0.254 1.261
O5 0.535 0.083 2.737
C6 -0.466 0.058 1.803
C7 -0.434 0.524 0.555
C8 -1.632 0.438 -0.340
C9 -1.395 -0.373 -1.595
C10 -0.541 -1.475 -1.594
C11 -0.363 -2.234 -2.747
C12 -1.034 -1.899 -3.917
C13 -1.884 -0.797 -3.929
C14 -2.059 -0.041 -2.775
H15 3.509 2.318 4.900
H16 2.747 3.038 3.378
H17 2.676 0.088 4.252
H18 1.504 1.674 1.878
H19 -1.344 -0.413 2.222
H20 0.468 0.945 0.133
H21 -2.469 0.008 0.217
H22 -1.944 1.443 -0.634
H23 -0.008 -1.736 -0.689
H24 0.305 -3.084 -2.731
H25 -0.892 -2.485 -4.814
H26 -2.405 -0.525 -4.836
H27 -2.716 0.819 -2.791

Bonds of each atom but hydrogen, with their lengths:
C1: C2 1.329, H15 1.079, H16 1.083
C2: C1 1.329, C3 1.486, H17 1.082
C3: C2 1.486, Cl4 1.816, O5 1.385, H18 1.089
Cl4: C3 1.816
O5: C3 1.385, C6 1.369
C6: O5 1.369, C7 1.333, H19 1.081
C7: C6 1.333, C8 1.498, H20 1.081
C8: C7 1.498, C9 1.513, H21 1.093, H22 1.093
C9: C8 1.513, C10 1.394, C14 1.394
C10: C9 1.394, C11 1.392, H23 1.082
C11: C10 1.392, C12 1.390, H24 1.081
C12: C11 1.390, C13 1.392, H25 1.081
C13: C12 1.392, C14 1.391, H26 1.081
C14: C9 1.394, C13 1.391, H27 1.082

Double bonds: C1=C2, C6=C7
Aromatic bonds: C9:C10, C9:C14, C10:C11, C11:C12, C12:C13, C13:C14

C=CO[C@@H](/C=C\C(N)=O)B(O)O

Positions:
C1 -1.224 -1.031 2.746
C2 0.100 -1.191 2.682
O3 0.926 -0.893 1.656
C4 0.290 -0.381 0.481
C5 1.399 0.108 -0.389
C6 1.355 1.072 -1.317
C7 0.154 1.877 -1.623
N8 0.397 3.037 -2.277
O9 -0.992 1.549 -1.327
B10 -0.563 -1.495 -0.304
O11 -1.508 -1.132 -1.200
O12 -0.274 -2.801 -0.079
H13 -1.728 -1.323 3.654
H14 -1.823 -0.635 1.942
H15 0.663 -1.597 3.510
H16 -0.362 0.454 0.749
H17 2.340 -0.406 -0.231
H18 2.259 1.313 -1.863
H19 1.329 3.369 -2.428
H20 -0.379 3.642 -2.468
H21 -1.531 -0.166 -1.303
H22 -0.830 -3.375 -0.609

Bonds of each atom but hydrogen, with their lengths:
C1: C2 1.335, H13 1.079, H14 1.078
C2: C1 1.335, O3 1.350, H15 1.080
O3: C2 1.350, C4 1.431
C4: O3 1.431, C5 1.492, B10 1.608, H16 1.093
C5: C4 1.492, C6 1.339, H17 1.084
C6: C5 1.339, C7 1.478, H18 1.083
C7: C6 1.478, N8 1.354, O9 1.228
N8: C7 1.354, H19 1.001, H20 1.002
O9: C7 1.228
B10: C4 1.608, O11 1.352, O12 1.356
O11: B10 1.352, H21 0.972
O12: B10 1.356, H22 0.959

Double bonds: C1=C2, C5=C6, C7=O9

C=C(C)C(=O)/C=C\[C@@H](O)CF

Positions:
C1 -0.396 -2.241 2.016
C2 -0.830 -2.002 0.773
C3 -1.476 -3.048 -0.082
C4 -0.641 -0.672 0.132
O5 -0.851 -0.560 -1.071
C6 -0.216 0.486 0.952
C7 0.428 1.550 0.454
C8 0.824 1.739 -0.989
O9 -0.288 2.048 -1.805
C10 1.766 2.910 -1.145
F11 2.885 2.704 -0.351
H12 0.097 -1.487 2.611
H13 -0.508 -3.221 2.459
H14 -1.580 -3.979 0.468
H15 -2.458 -2.717 -0.417
H16 -0.884 -3.224 -0.978
H17 -0.448 0.462 2.008
H18 0.689 2.349 1.138
H19 1.324 0.833 -1.345
H20 -0.808 1.234 -1.828
H21 2.087 3.005 -2.179
H22 1.283 3.831 -0.822

Bonds of each atom but hydrogen, with their lengths:
C1: C2 1.338, H12 1.080, H13 1.081
C2: C1 1.338, C3 1.497, C4 1.488
C3: C2 1.497, H14 1.086, H15 1.089, H16 1.088
C4: C2 1.488, O5 1.226, C6 1.481
O5: C4 1.226
C6: C4 1.481, C7 1.340, H17 1.081
C7: C6 1.340, C8 1.508, H18 1.084
C8: C7 1.508, O9 1.413, C10 1.511, H19 1.094
O9: C8 1.413, H20 0.966
C10: C8 1.511, F11 1.387, H21 1.087, H22 1.089
F11: C10 1.387

Double bonds: C1=C2, C4=O5, C6=C7

CC(=O)NCOO

Positions:
C1 -2.111 0.171 0.584
C2 -0.619 -0.006 0.511
O3 -0.007 -0.649 1.354
N4 0.004 0.571 -0.547
C5 1.424 0.421 -0.780
O6 1.810 -0.905 -1.042
O7 2.323 -1.483 0.183
H8 -2.377 0.437 1.603
H9 -2.579 -0.784 0.354
H10 -2.484 0.927 -0.102
H11 -0.565 0.947 -1.282
H12 1.987 0.784 0.076
H13 1.665 1.000 -1.669
H14 1.531 -1.430 0.754

Bonds of each atom but hydrogen, with their lengths:
C1: C2 1.504, H8 1.086, H9 1.088, H10 1.087
C2: C1 1.504, O3 1.224, N4 1.357
O3: C2 1.224
N4: C2 1.357, C5 1.447, H11 1.003
C5: N4 1.447, O6 1.406, H12 1.087, H13 1.088
O6: C5 1.406, O7 1.448
O7: O6 1.448, H14 0.978

Double bond: C2=O3